# Vibrations of Clc1ccc(/C=C\C=N/C2CC2)cc1, C12H12ClN, computed (gas phase, harmonic)

Vibrational wavenumbers, cm⁻¹: 24, 36, 54, 85, 114, 160, 200, 275, 281, 321, 344, 382, 416, 430, 494, 544, 595, 639, 654, 704, 748, 773, 779, 815, 831, 844, 852, 864, 922, 968, 969, 978, 991, 1001, 1034, 1050, 1073, 1083, 1121, 1122, 1126, 1186, 1200, 1203, 1206, 1233, 1256, 1311, 1334, 1381, 1411, 1427, 1456, 1461, 1503, 1529, 1606, 1636, 1649, 1675, 3124, 3142, 3152, 3154, 3159, 3182, 3189, 3196, 3213, 3215, 3246, 3258
Zero-point energy: 5.678 eV
Entropy at 298.15 K (vibrations below 60 cm^-1 counted as 60): 476.6 J/(mol K)
Rotational constants (GHz): 1.902, 0.201, 0.187